Geometry (calculated, isolated molecules, Å, at the energy minimum)

26
C9H13NO3
C 0.18 0.71 -1.98
C -0.91 -0.48 -0.07
C 0.94 1.58 -1.02
H 0.05 1.27 -2.91
C 2.13 0.15 0.64
H 1.22 2.03 1.02
H -1.86 0.99 -1.30
C -2.03 -2.20 1.47
C -2.19 -1.05 0.51
H -0.19 0.10 1.90
H 0.85 -0.13 -2.20
H -0.18 -1.29 -0.16
C -0.35 0.55 0.92
O -3.27 -0.60 0.21
N 3.31 0.58 0.15
H -1.09 1.35 1.03
C -1.13 0.18 -1.42
O 1.98 -0.91 1.21
H -1.18 -2.04 2.13
H 4.12 0.01 0.29
H -1.82 -3.10 0.90
H -1.57 -0.53 -2.13
C 0.97 1.14 0.44
H 3.39 1.48 -0.29
H -2.94 -2.34 2.04
O 1.58 2.56 -1.37

Structure: CC(=O)[C@H]1CCC(=O)[C@H](C(N)=O)C1

26
C9H13NO3
C 0.23 -1.61 1.59
H -0.34 0.81 -1.45
H -0.13 1.40 0.19
C -0.15 0.50 -0.43
H -1.32 -1.27 -0.63
H 1.15 -1.10 -0.97
H -4.34 1.08 0.44
C 2.25 1.19 -2.16
H 2.33 -1.27 1.22
N -3.48 0.63 0.67
C -2.64 0.34 -0.33
O -2.85 0.63 -1.50
H 0.33 -1.90 2.63
C 1.39 -0.72 1.13
H 1.83 0.46 -2.85
C 2.33 0.64 -0.76
C -1.09 -0.88 1.43
H 1.48 0.14 1.79
H -3.28 0.30 1.61
H 0.19 -2.51 0.97
O 3.26 0.90 -0.03
H 3.24 1.49 -2.48
C 1.18 -0.24 -0.29
C -1.34 -0.39 0.01
O -1.84 -0.70 2.36
H 1.60 2.07 -2.17

Structure: CC(=O)[C@H]1CCC(=O)[C@@H](C(N)=O)C1